Relaxed molecules: calculated positions (Å); atoms in the order of the SMILES, hydrogens last

atom x y z
C1 -2.540 0.776 0.410
C2 -1.125 0.895 -0.122
C3 -0.792 -0.075 -1.243
O4 0.632 -0.101 -1.298
C5 1.151 0.151 -0.001
N6 1.817 -1.005 0.558
N7 2.989 -1.405 -0.091
O8 3.676 -0.541 -0.593
O9 3.237 -2.595 -0.033
C10 -0.039 0.527 0.885
H11 -3.273 1.004 -0.363
H12 -2.730 -0.238 0.766
H13 -2.707 1.461 1.240
H14 -0.946 1.910 -0.486
H15 -1.156 0.229 -2.221
H16 -1.187 -1.072 -1.014
H17 1.898 0.934 -0.084
H18 1.244 -1.834 0.644
H19 -0.360 -0.341 1.465
H20 0.210 1.322 1.583

SMILES: C[C@@H]1CO[C@H](N[N+](=O)[O-])C1

---

atom x y z
F1 -0.848 0.137 2.379
C2 -0.837 -0.595 1.198
C3 -0.524 0.308 0.038
C4 -0.249 -0.412 -1.270
C5 1.028 -0.009 -1.332
C6 0.960 0.787 -0.046
H7 -0.077 -1.372 1.295
H8 -1.817 -1.061 1.091
H9 -1.257 1.114 -0.017
H10 -0.872 -1.023 -1.907
H11 1.822 -0.173 -2.046
H12 1.590 0.437 0.771
H13 1.082 1.864 -0.155

SMILES: FC[C@@H]1C=CC1

---

atom x y z
C1 0.054 0.030 1.822
C2 -0.691 -0.280 0.753
C3 -1.765 -1.328 0.825
C4 -0.554 0.385 -0.549
C5 0.589 0.704 -1.176
C6 1.981 0.418 -0.732
O7 0.597 1.339 -2.389
H8 -0.073 -0.500 2.756
H9 0.786 0.823 1.791
H10 -1.565 -2.135 0.119
H11 -1.842 -1.748 1.826
H12 -2.733 -0.900 0.557
H13 -1.484 0.599 -1.072
H14 2.468 1.329 -0.387
H15 1.991 -0.311 0.072
H16 2.550 0.042 -1.580
H17 -0.309 1.536 -2.638

SMILES: C=C(C)/C=C(\C)O

---

atom x y z
C1 -1.417 0.127 2.675
C2 -0.962 0.468 1.466
C3 -1.515 1.648 0.720
C4 0.117 -0.336 0.793
C5 1.280 0.473 0.207
C6 1.930 -0.512 -0.758
C7 0.712 -1.144 -1.465
C8 0.378 -0.284 -2.660
O9 -0.605 0.404 -2.776
C10 -0.402 -1.167 -0.409
H11 -1.004 -0.716 3.212
H12 -2.214 0.681 3.152
H13 -2.427 2.010 1.191
H14 -0.795 2.467 0.706
H15 -1.733 1.401 -0.320
H16 0.533 -1.026 1.532
H17 0.898 1.331 -0.350
H18 1.960 0.843 0.972
H19 2.633 -0.049 -1.453
H20 2.470 -1.282 -0.206
H21 0.962 -2.134 -1.854
H22 1.148 -0.290 -3.455
H23 -0.639 -2.182 -0.097
H24 -1.308 -0.729 -0.824

SMILES: C=C(C)[C@@H]1CC[C@H](C=O)C1